Calculated tautomers (isolated molecules, 298.15 K, ±4 kJ/mol)

| tautomer A | tautomer B | ΔH (A to B) (kJ/mol) | ΔG (A to B) (kJ/mol) |
| --- | --- | --- | --- |
| C#Cc1cc2nc([N+](=O)[O-])nnc2cc1CCc1ccc(=O)[nH]n1 | C#Cc1cc2nc([N+](=O)[O-])nnc2cc1CCc1ccc(O)nn1 | 19.4 | 19.8 |